Reaction energies, calculated (gas phase, 298.15 K, ±2 to 5 kJ/mol)

reaction                                                                                                                 type                                                   ΔH (kJ/mol)
NS(=O)(=O)Cc1cccs1 + nitric acid (O[N+](=O)[O-]) = NS(=O)(=O)Cc1ccc([N+](=O)[O-])s1 + water (O)                          nitration of the aromatic ring with nitric acid        -108.5
NS(=O)(=O)Cc1cccs1 + chlorine (ClCl) = NS(=O)(=O)Cc1cc(Cl)cs1 + hydrogen chloride (Cl)                                   chlorination of the aromatic ring                      -114.3
NS(=O)(=O)Cc1cccs1 + chlorine (ClCl) = NS(=O)(=O)Cc1ccc(Cl)s1 + hydrogen chloride (Cl)                                   chlorination of the aromatic ring                      -104.9
NS(=O)(=O)Cc1cccs1 + methane (C) = CS(N)(=O)=O + 2-methylthiophene (Cc1cccs1)                                            exchange of groups with methane                        8.4
COc1ccc(CC(OC)(OC)C(C)(C)C)cc1 + nitric acid (O[N+](=O)[O-]) = COc1ccc(CC(OC)(OC)C(C)(C)C)c([N+](=O)[O-])c1 + water (O)  nitration of the aromatic ring with nitric acid        -124.0
COc1ccc(CC(OC)(OC)C(C)(C)C)cc1 + chlorine (ClCl) = COc1ccc(CC(OC)(OC)C(C)(C)C)cc1Cl + hydrogen chloride (Cl)             chlorination of the aromatic ring                      -111.2
COc1ccc(CC(OC)(OC)C(C)(C)C)cc1 + chlorine (ClCl) = COC(Cc1ccc(OCCl)cc1)(OC)C(C)(C)C + hydrogen chloride (Cl)             chlorination of a saturated carbon                     -127.1
COc1ccc(CC(OC)(OC)C(C)(C)C)cc1 + chlorine (ClCl) = COc1ccc(CC(OC)(OCCl)C(C)(C)C)cc1 + hydrogen chloride (Cl)             chlorination of a saturated carbon                     -131.2
CC(=O)CC=O + hydroxylamine (NO) = CC(=O)CC=NO + water (O)                                                                oxime formation                                        -61.5
CC(=O)CC=O + hydrogen peroxide (OO) = CC(=O)CC(=O)O + water (O)                                                          oxidation of the C(=O)-H group with hydrogen peroxide  -371.4
CC(=O)CC=O + water (O) = CC(=O)CC(O)O                                                                                    hydration of the carbonyl group                        -46.3
CC(=O)CC=O + water (O) = CC(O)(O)CC=O                                                                                    hydration of the carbonyl group                        -34.9
N#Cc1ccc(CC([SiH3])=S)cc1 + water (O) = NC(=O)c1ccc(CC([SiH3])=S)cc1                                                     addition of water to the C≡N bond                      -74.4
N#Cc1ccc(CC([SiH3])=S)cc1 + nitric acid (O[N+](=O)[O-]) = N#Cc1ccc(CC([SiH3])=S)c([N+](=O)[O-])c1 + water (O)            nitration of the aromatic ring with nitric acid        -106.7
N#Cc1ccc(CC([SiH3])=S)cc1 + nitric acid (O[N+](=O)[O-]) = N#Cc1ccc(CC([SiH3])=S)cc1[N+](=O)[O-] + water (O)              nitration of the aromatic ring with nitric acid        -96.6